Vibrations, calculated (isolated molecules, harmonic):

NC(=O)[C@H]1C[C@@H]1/C=C/Br, C6H8BrNO

Vibrational wavenumbers, cm⁻¹: 45, 65, 108, 121, 138, 181, 241, 299, 378, 426, 438, 568, 619, 731, 762, 781, 814, 893, 897, 956, 966, 999, 1075, 1082, 1113, 1140, 1166, 1221, 1246, 1282, 1311, 1376, 1454, 1494, 1628, 1672, 1759, 3150, 3159, 3174, 3183, 3217, 3252, 3614, 3755
Zero-point energy: 347 kJ/mol
Entropy at 298.15 K (vibrations below 60 cm^-1 counted as 60): 426.9 J/(mol K)
Rotational constants (GHz): 3.566, 0.323, 0.315

C#CCC[C@](N)(C#N)CC#C, C9H10N2

Vibrational wavenumbers, cm⁻¹: 34, 74, 96, 136, 144, 185, 213, 259, 313, 329, 338, 343, 391, 396, 476, 535, 592, 647, 651, 652, 661, 668, 689, 821, 857, 898, 944, 970, 985, 1038, 1079, 1118, 1170, 1228, 1263, 1292, 1343, 1355, 1383, 1406, 1476, 1481, 1484, 1670, 2174, 2182, 2274, 3051, 3054, 3058, 3093, 3104, 3116, 3460, 3462, 3497, 3585
Zero-point energy: 438 kJ/mol
Entropy at 298.15 K (vibrations below 60 cm^-1 counted as 60): 447.4 J/(mol K)
Rotational constants (GHz): 1.933, 0.686, 0.673

O=C[C@H]1C[C@H]1Oc1ccccc1, C10H10O2

Vibrational wavenumbers, cm⁻¹: 38, 51, 105, 148, 196, 255, 291, 367, 383, 419, 482, 515, 558, 620, 639, 703, 765, 778, 822, 835, 859, 882, 905, 980, 999, 1000, 1017, 1034, 1044, 1048, 1068, 1103, 1133, 1170, 1177, 1189, 1192, 1218, 1282, 1329, 1347, 1357, 1402, 1437, 1490, 1493, 1531, 1640, 1652, 1767, 2950, 3150, 3153, 3187, 3193, 3194, 3206, 3213, 3222, 3252
Zero-point energy: 463 kJ/mol
Entropy at 298.15 K (vibrations below 60 cm^-1 counted as 60): 421.1 J/(mol K)
Rotational constants (GHz): 1.755, 0.623, 0.538